# Bond lengths and angles, computed (gas phase, atoms numbered as in the SMILES, hydrogens last)

## CC(=O)N[C@@H]1COCN(C/N=C\c2noc(C(N)=O)n2)C1

bond: length (Å)
- C1-C2: 1.506
- C2=O3: 1.229
- C2-N4: 1.350
- N4-C5: 1.453
- C5-C6: 1.520
- C6-O7: 1.419
- O7-C8: 1.416
- C8-N9: 1.442
- N9-C10: 1.438
- C10-N11: 1.467
- N11=C12: 1.272
- C12-C13: 1.482
- C13:N14: 1.311
- N14:O15: 1.386
- O15:C16: 1.332
- C16-C17: 1.502
- C17-N18: 1.343
- C17=O19: 1.213
- C16:N20: 1.295
- N9-C21: 1.453
- C21-C5: 1.525
- N20:C13: 1.378

angle: value (degrees)
- C1-C2-O3: 121.5
- C1-C2-N4: 116.2
- O3-C2-N4: 122.3
- C2-N4-C5: 121.5
- N4-C5-C6: 108.7
- N4-C5-C21: 110.8
- C6-C5-C21: 108.3
- C5-C6-O7: 110.6
- C6-O7-C8: 110.8
- O7-C8-N9: 109.5
- C8-N9-C10: 116.8
- C8-N9-C21: 110.3
- C10-N9-C21: 115.0
- N9-C10-N11: 112.6

## CO[C@@]1(CCC2CCCC2)SCO[C@@H]1CO

bond: length (Å)
- C1-O2: 1.413
- O2-C3: 1.410
- C3-C4: 1.527
- C4-C5: 1.525
- C5-C6: 1.527
- C6-C7: 1.533
- C7-C8: 1.539
- C8-C9: 1.548
- C9-C10: 1.538
- C3-S11: 1.836
- S11-C12: 1.831
- C12-O13: 1.408
- O13-C14: 1.424
- C14-C15: 1.521
- C15-O16: 1.413
- C14-C3: 1.531
- C10-C6: 1.531

angle: value (degrees)
- C1-O2-C3: 115.6
- O2-C3-C4: 112.4
- O2-C3-S11: 112.0
- O2-C3-C14: 104.6
- C4-C3-S11: 109.9
- C4-C3-C14: 114.7
- S11-C3-C14: 102.8
- C3-C4-C5: 112.7
- C4-C5-C6: 112.8
- C5-C6-C7: 112.9
- C5-C6-C10: 111.4
- C7-C6-C10: 101.5
- C6-C7-C8: 104.6
- C7-C8-C9: 105.6